Electron affinities of radicals (calculated, gas phase, 298.15 K, ±1.9 kJ/mol)

radical: anion; electron affinity (kJ/mol)
CCO[CH]S(C)(=O)=O: CCO[CH-]S(C)(=O)=O; 171.7
[CH2]S(=O)(=O)COCC: [CH2-]S(=O)(=O)COCC; 222.9